Calculated bond lengths and angles (gas phase, atoms numbered as in the SMILES, hydrogens last):

CS[C@@H]1SCCC[C@@H]1CCn1cnnn1:

bond: length (Å)
C1-S2: 1.799
S2-C3: 1.820
C3-S4: 1.810
S4-C5: 1.804
C5-C6: 1.520
C6-C7: 1.524
C7-C8: 1.530
C8-C9: 1.531
C9-C10: 1.521
C10-N11: 1.454
N11:C12: 1.339
C12:N13: 1.314
N13:N14: 1.357
N14:N15: 1.292
C8-C3: 1.536
N15:N11: 1.344

angle: value (degrees)
C1-S2-C3: 98.9
S2-C3-S4: 114.0
S2-C3-C8: 110.4
S4-C3-C8: 111.6
C3-S4-C5: 98.6
S4-C5-C6: 111.7
C5-C6-C7: 111.9
C6-C7-C8: 113.9
C7-C8-C9: 108.9
C7-C8-C3: 112.6
C9-C8-C3: 113.1
C8-C9-C10: 115.4
C9-C10-N11: 112.5
C10-N11-C12: 130.6

CS[C@@H]1SCCC[C@H]1N(C)C:

bond: length (Å)
C1-S2: 1.804
S2-C3: 1.805
C3-S4: 1.817
S4-C5: 1.808
C5-C6: 1.520
C6-C7: 1.526
C7-C8: 1.536
C8-N9: 1.460
N9-C10: 1.450
N9-C11: 1.449
C8-C3: 1.533

angle: value (degrees)
C1-S2-C3: 99.7
S2-C3-S4: 110.5
S2-C3-C8: 109.7
S4-C3-C8: 109.9
C3-S4-C5: 97.4
S4-C5-C6: 111.8
C5-C6-C7: 112.0
C6-C7-C8: 113.3
C7-C8-N9: 114.8
C7-C8-C3: 110.0
N9-C8-C3: 111.0
C8-N9-C10: 114.9
C8-N9-C11: 112.7
C10-N9-C11: 111.2

CS[C@@H]1SO[C@@H](COc2ncco2)[C@@H]1Cl:

bond: length (Å)
C1-S2: 1.804
S2-C3: 1.799
C3-S4: 1.824
S4-O5: 1.676
O5-C6: 1.422
C6-C7: 1.503
C7-O8: 1.431
O8-C9: 1.321
C9:N10: 1.289
N10:C11: 1.399
C11:C12: 1.345
C12:O13: 1.381
C6-C14: 1.524
C14-Cl15: 1.773
C14-C3: 1.541
O13:C9: 1.339

angle: value (degrees)
C1-S2-C3: 100.5
S2-C3-S4: 105.2
S2-C3-C14: 118.4
S4-C3-C14: 102.5
C3-S4-O5: 95.2
S4-O5-C6: 107.0
O5-C6-C7: 109.1
O5-C6-C14: 103.5
C7-C6-C14: 115.2
C6-C7-O8: 108.0
C7-O8-C9: 113.7
O8-C9-N10: 129.1
O8-C9-O13: 114.3
N10-C9-O13: 116.6

CS[C@@H]1SO[C@@H](COc2ncco2)[C@H]1Cl:

bond: length (Å)
C1-S2: 1.801
S2-C3: 1.803
C3-S4: 1.828
S4-O5: 1.671
O5-C6: 1.424
C6-C7: 1.511
C7-O8: 1.434
O8-C9: 1.320
C9:N10: 1.293
N10:C11: 1.399
C11:C12: 1.345
C12:O13: 1.380
C6-C14: 1.524
C14-Cl15: 1.791
C14-C3: 1.537
O13:C9: 1.337

angle: value (degrees)
C1-S2-C3: 102.1
S2-C3-S4: 112.6
S2-C3-C14: 115.8
S4-C3-C14: 104.1
C3-S4-O5: 94.4
S4-O5-C6: 106.2
O5-C6-C7: 109.3
O5-C6-C14: 105.8
C7-C6-C14: 115.0
C6-C7-O8: 111.4
C7-O8-C9: 114.0
O8-C9-N10: 129.3
O8-C9-O13: 114.4
N10-C9-O13: 116.3

CS[C@@H]1SO[C@H](COc2ncco2)[C@@H]1Cl:

bond: length (Å)
C1-S2: 1.802
S2-C3: 1.801
C3-S4: 1.830
S4-O5: 1.673
O5-C6: 1.424
C6-C7: 1.511
C7-O8: 1.433
O8-C9: 1.321
C9:N10: 1.292
N10:C11: 1.399
C11:C12: 1.345
C12:O13: 1.381
C6-C14: 1.524
C14-Cl15: 1.783
C14-C3: 1.538
O13:C9: 1.337

angle: value (degrees)
C1-S2-C3: 104.8
S2-C3-S4: 115.4
S2-C3-C14: 120.6
S4-C3-C14: 104.2
C3-S4-O5: 94.6
S4-O5-C6: 107.2
O5-C6-C7: 108.8
O5-C6-C14: 105.6
C7-C6-C14: 115.0
C6-C7-O8: 111.3
C7-O8-C9: 114.1
O8-C9-N10: 129.2
O8-C9-O13: 114.5
N10-C9-O13: 116.3

CS[C@@H]1SO[C@H](COc2ncco2)[C@H]1Cl:

bond: length (Å)
C1-S2: 1.800
S2-C3: 1.806
C3-S4: 1.818
S4-O5: 1.671
O5-C6: 1.423
C6-C7: 1.504
C7-O8: 1.432
O8-C9: 1.323
C9:N10: 1.289
N10:C11: 1.399
C11:C12: 1.345
C12:O13: 1.382
C6-C14: 1.533
C14-Cl15: 1.780
C14-C3: 1.544
O13:C9: 1.339

angle: value (degrees)
C1-S2-C3: 100.2
S2-C3-S4: 115.8
S2-C3-C14: 113.6
S4-C3-C14: 103.6
C3-S4-O5: 93.0
S4-O5-C6: 106.3
O5-C6-C7: 109.0
O5-C6-C14: 105.6
C7-C6-C14: 114.4
C6-C7-O8: 108.0
C7-O8-C9: 113.6
O8-C9-N10: 129.0
O8-C9-O13: 114.4
N10-C9-O13: 116.6